Geometry (computed, gas phase, Å, at the energy minimum)

34
C12H13ClF2N2O3S
C 1.35 -1.63 -0.78
C -0.13 -1.84 -0.51
H -2.62 -1.47 0.73
C -0.90 -2.23 1.81
H -1.50 -2.91 2.41
H 0.65 -3.43 0.82
C 1.77 2.39 -0.56
N -1.43 0.31 -0.82
C 1.63 3.78 1.39
O -1.38 2.20 -2.39
C 0.25 3.58 1.38
H 0.06 -0.05 0.63
F -2.14 -2.54 -1.54
H -0.77 -1.54 -2.59
H 1.76 -2.08 -1.70
H -0.37 4.03 2.14
C -0.83 -2.27 -1.78
F -0.27 -3.43 -2.23
C 2.39 3.17 0.41
C 0.39 2.29 -0.47
O 2.07 -1.03 -0.01
C -0.76 -0.58 0.13
Cl 4.09 3.37 0.39
O 0.47 0.55 -2.37
C -0.30 -2.94 0.59
H -0.11 -1.82 2.44
H -1.98 -0.32 1.91
S -0.50 1.33 -1.69
N -0.38 2.84 0.46
H -2.23 0.79 -0.45
C -1.71 -1.09 1.20
H 2.32 1.88 -1.33
H 2.09 4.39 2.15
H -0.98 -3.71 0.22

Structure: O=C[C@@]1(C(F)F)CCC[C@@H]1NS(=O)(=O)c1cc(Cl)ccn1

34
C12H13ClF2N2O3S
H 2.43 2.46 2.22
O -2.40 -1.88 -1.58
H 0.59 -1.22 -2.62
H -1.48 4.05 -0.24
Cl 0.11 6.35 0.50
H 2.18 4.92 1.86
H -0.42 -3.47 -1.76
C 0.17 -3.24 -0.88
C -0.60 3.75 0.31
H -2.74 -2.27 0.37
H 0.26 -4.14 -0.28
F 0.93 -2.42 1.72
C 1.14 -1.22 -1.67
S -1.52 1.19 0.03
N 0.70 1.95 1.25
H 1.96 -3.19 -2.14
H 0.76 -0.42 0.29
C 1.51 -2.65 -1.31
O -1.86 0.40 1.17
C 0.33 4.67 0.78
H 1.98 -0.54 -1.76
C -2.02 -2.09 -0.45
C 1.44 4.22 1.48
C 1.58 2.85 1.69
N -0.64 0.32 -1.02
C -0.39 -2.30 1.40
H -1.18 0.14 -1.86
H -0.81 -1.49 1.99
H 2.21 -2.66 -0.47
C 0.19 -0.79 -0.56
C -0.35 2.42 0.59
F -0.99 -3.47 1.77
C -0.55 -2.11 -0.10
O -2.52 1.87 -0.72

Structure: O=C[C@@]1(C(F)F)CCC[C@H]1NS(=O)(=O)c1cc(Cl)ccn1

17
C4H7F3N2O
F -0.34 3.11 0.62
C 0.09 -0.70 -0.08
H 1.94 1.86 0.77
C -1.11 -2.80 -0.11
H -1.45 -2.64 -1.13
H -0.17 0.66 1.43
C 0.35 2.58 -0.40
H -0.89 -1.49 1.52
N 0.46 0.39 0.69
H 1.74 1.02 -0.78
H -1.90 -3.29 0.46
F 1.09 3.55 -0.94
N -0.82 -1.53 0.52
C 1.22 1.44 0.08
O 0.56 -0.91 -1.18
F -0.54 2.19 -1.31
H -0.23 -3.45 -0.15

Structure: CNC(=O)NCC(F)(F)F

18
C8H8N2
C -0.85 0.41 -0.98
H -3.42 0.81 -3.63
H -0.38 -2.20 2.33
H 0.04 -3.08 0.86
N -0.04 1.45 -0.75
C -1.84 0.59 -2.01
H 2.58 2.23 0.84
C 0.19 -0.94 0.69
C 0.88 1.31 0.20
C -2.68 0.70 -2.87
H 1.65 3.10 -0.27
H 1.80 0.06 1.70
N 1.66 2.41 0.46
C -0.78 -0.79 -0.30
H -1.46 -1.59 -0.54
C 0.30 -2.22 1.47
C 1.03 0.12 0.94
H 1.31 -2.36 1.86

Structure: C#Cc1cc(C)cc(N)n1

23
C8H14O
H 2.38 -1.55 -1.71
C 0.96 0.09 -1.62
H 0.76 -2.02 -1.19
C -2.15 0.43 2.27
H 0.57 2.63 0.69
H 1.51 0.70 -2.35
H 2.49 0.36 -0.09
H -1.12 -0.28 -1.14
H -0.61 -1.38 1.33
H -0.80 1.37 -1.68
C 1.32 -1.37 -1.87
C 0.74 1.57 0.57
O -0.94 -0.02 2.86
H -2.69 -0.41 1.81
C -0.08 -0.61 1.91
H -0.82 0.04 -2.85
H 0.71 -1.11 2.47
C -0.53 0.32 -1.84
H -1.97 1.19 1.51
H -2.75 0.85 3.07
C 1.42 0.50 -0.23
H 1.08 -1.67 -2.89
C 0.53 0.36 0.97

Structure: COCC1=C[C@@H]1C(C)C

49
C16H29N3O
C -2.22 0.77 -0.64
H 2.20 0.25 -0.98
H 0.98 -1.86 -1.58
H 1.75 -1.21 1.50
H -2.84 4.79 -0.44
C -1.17 1.79 -1.13
N 2.11 -1.10 0.57
H -2.82 -1.27 -0.70
H -4.74 1.19 0.84
C 1.43 -0.20 -0.34
N 4.77 -4.69 1.32
C -1.96 -0.69 -1.05
H -4.63 3.76 0.58
H 5.49 -3.02 0.13
H 1.50 1.29 1.16
N -0.77 -1.33 -0.52
H -0.82 1.45 -2.11
H 2.61 -4.93 1.46
H 3.20 -4.56 -0.18
C -2.62 3.75 -0.19
H -3.91 2.12 2.06
C 0.74 0.86 0.50
H -0.19 2.75 0.53
C -2.59 0.96 0.83
H 0.82 2.51 -0.86
C 0.08 2.01 -0.24
H 3.28 -2.65 2.19
H 0.02 0.35 1.14
C 0.46 -0.97 -1.23
H -1.97 -0.73 -2.15
H -4.40 2.77 -0.84
C 3.60 -2.92 1.19
H -2.74 -0.01 1.31
H 0.23 -0.38 -2.12
O 3.50 -1.96 -1.00
H -3.12 1.00 -1.23
H 5.74 -2.84 1.90
H -2.50 3.08 -2.21
H -0.90 -2.33 -0.55
H -1.77 1.44 1.37
C -3.86 1.81 1.02
H 5.27 -5.32 0.71
H -1.04 3.87 -1.65
H -2.01 3.79 0.72
C 3.38 -4.41 0.88
C 5.10 -3.25 1.12
C -3.94 3.05 0.11
C 3.08 -1.95 0.15
C -1.82 3.16 -1.36

Structure: O=C(N[C@@H]1CC[C@@H]2CCCCC[C@@H]2CNC1)C1CNC1